**Calculated proton affinities (isolated molecules, 298.15 K, ±2 kJ/mol)**

CC(=O)Oc1cscc1C(C)C:

ion formed,atom,proton affinity (kJ/mol)
CC(=[OH+])Oc1cscc1C(C)C,O,839
CC(=O)[OH+]c1cscc1C(C)C,O,759

CC1OC1CC#N:

ion formed,atom,proton affinity (kJ/mol)
CC1OC1CC#[NH+],N,794
CC1[OH+]C1CC#N,O,787

CNc1c(Br)c(C(Nc2nc[nH]n2)OC)c2nn[nH]c2c1F:

ion formed,atom,proton affinity (kJ/mol)
CNc1c(Br)c(C(Nc2nc[nH]n2)OC)c2[nH+]n[nH]c2c1F,N,985
CNc1c(Br)c(C(Nc2nc[nH][nH+]2)OC)c2nn[nH]c2c1F,N,974
CNc1c(Br)c(C(Nc2n[nH]c[nH+]2)OC)c2nn[nH]c2c1F,N,968
CNc1c(Br)c(C([NH2+]c2nc[nH]n2)OC)c2nn[nH]c2c1F,N,944
C[NH2+]c1c(Br)c(C(Nc2nc[nH]n2)OC)c2nn[nH]c2c1F,N,906
CNc1c(Br)c(C(Nc2nc[nH]n2)OC)c2n[nH+][nH]c2c1F,N,891

NC1CC(Cc2ccccc2)CCC1CO:

ion formed,atom,proton affinity (kJ/mol)
[NH3+]C1CC(Cc2ccccc2)CCC1CO,N,982

OB(O)CCC(Br)C(F)(F)F:

ion formed,atom,proton affinity (kJ/mol)
OB([OH2+])CCC(Br)C(F)(F)F,O,771

COC(=O)CC(=O)ON=COc1ccccc1:

ion formed,atom,proton affinity (kJ/mol)
COC(=O)CC(=O)O[NH+]=COc1ccccc1,N,899
COC(=[OH+])CC(=O)ON=COc1ccccc1,O,889
COC(=O)CC(=[OH+])ON=COc1ccccc1,O,887
COC(=O)CC(=O)ON=C[OH+]c1ccccc1,O,744

CC(=O)COC(=O)C(O)CO:

ion formed,atom,proton affinity (kJ/mol)
CC(=[OH+])COC(=O)C(O)CO,O,874
CC(=O)COC(=O)C(O)C[OH2+],O,873
CC(=O)COC(=[OH+])C(O)CO,O,852
CC(=O)COC(=O)C([OH2+])CO,O,846

Oc1cc(Cl)[nH]n1:

ion formed,atom,proton affinity (kJ/mol)
Oc1cc(Cl)[nH][nH+]1,N,876